**Conformers of COC[C@H](O)/C=C\[S@@](C)=O, computed (gas phase, atoms numbered as in the SMILES, hydrogens last, from a machine-learned potential, ±0.4 kJ/mol)**

conformer	shape	ΔE (kJ/mol)
1	C1-O2-C3-C4 -179°; O2-C3-C4-O5 -177°; C3-C4-O5-H17 167°; C3-C4-C6-C7 154°; C6-C7-S8-C9 -95°; hydrogen bond O5-H···O10 1.75 Å	0.0
2	C1-O2-C3-C4 -79°; O2-C3-C4-O5 75°; C3-C4-O5-H17 161°; C3-C4-C6-C7 169°; C6-C7-S8-C9 -101°; hydrogen bond O5-H···O10 1.78 Å	5.2
3	C1-O2-C3-C4 174°; O2-C3-C4-O5 -57°; C3-C4-O5-H17 41°; C3-C4-C6-C7 87°; C6-C7-S8-C9 97°; hydrogen bond O5-H···O2 2.19 Å	9.1
4	C1-O2-C3-C4 -84°; O2-C3-C4-O5 -56°; C3-C4-O5-H17 41°; C3-C4-C6-C7 -84°; C6-C7-S8-C9 -110°; hydrogen bond O5-H···O2 2.23 Å	9.4